**Computed reaction energies (gas phase, 298.15 K, ±0.019 to 0.04 eV)**

reaction: reaction enthalpy (eV) | Gibbs energy of reaction (eV)
[N-]=[N+]=NCCC1CC1 + chlorine, ClCl → [N-]=[N+]=NCCC1CC1Cl + hydrogen chloride, Cl: -1.211 | -1.193
[N-]=[N+]=NCCC1CC1 + hydrogen, [H][H] → NCCC1CC1 + nitrogen, N#N: -3.264 | -3.345
[N-]=[N+]=NCCCCO → C=CCCN=[N+]=[N-] + water, O: 0.389 | -0.123
[N-]=[N+]=NCCCCO + methane, C → 1-propanol, CCCO + CCN=[N+]=[N-]: 0.142 | 0.011
[N-]=[N+]=NCCCc1ccccc1 + nitric acid, O[N+](=O)[O-] → [N-]=[N+]=NCCCc1ccc([N+](=O)[O-])cc1 + water, O: -1.333 | -1.273
[N-]=[N+]=NCCCc1ccccc1 + chlorine, ClCl → [N-]=[N+]=NCCCc1ccccc1Cl + hydrogen chloride, Cl: -1.309 | -1.275
[N-]=[N+]=NCCOc1ccccc1 + methane, C → CCOc1ccccc1 + methyl azide, CN=[N+]=[N-]: 0.180 | 0.060
[N-]=[N+]=NCCOc1ccccc1 + chlorine, ClCl → [N-]=[N+]=NCCOc1ccccc1Cl + hydrogen chloride, Cl: -1.202 | -1.171
[N-]=[N+]=NCCS + hydrogen, [H][H] → NCCS + nitrogen, N#N: -3.333 | -3.403
[N-]=[N+]=NCCS + acetylene, C#C → SCCn1ccnn1: -2.889 | -2.339
[N-]=[N+]=NCCc1ccc(C(F)(F)F)cc1 + nitric acid, O[N+](=O)[O-] → [N-]=[N+]=NCCc1ccc(C(F)(F)F)cc1[N+](=O)[O-] + water, O: -1.156 | -1.070
[N-]=[N+]=NCCc1ccc(C(F)(F)F)cc1 + chlorine, ClCl → [N-]=[N+]=NCCc1ccc(C(F)(F)F)cc1Cl + hydrogen chloride, Cl: -1.268 | -1.226
C=CCC(C)OO + water, O → CC(CCCO)OO: -0.457 | 0.073
C=CCC(C)OO + dimethyl sulfide, CSC → C=CCC(C)O + dimethyl sulfoxide, CS(C)=O: -2.004 | -2.001
CC#CC(C)OO + chlorine, ClCl → CC(C#CCCl)OO + hydrogen chloride, Cl: -1.030 | -0.991
CC#CC(C)OO + chlorine, ClCl → CC#CC(CCl)OO + hydrogen chloride, Cl: -1.128 | -1.110
CC(=O)C(C)OO + hydroxylamine, NO → CC(=NO)C(C)OO + water, O: -0.465 | -0.397
CC(=O)C(C)OO + methylamine, CN → CN=C(C)C(C)OO + water, O: -0.055 | 0.003
CC(=O)CC(C)OO + methylamine, CN → CN=C(C)CC(C)OO + water, O: -0.088 | -0.045
CC(=O)CC(C)OO + methane, C → ethane, CC + CC(=O)CCOO: 0.298 | 0.252
CC(=O)CCCOO + chlorine, ClCl → O=C(CCl)CCCOO + hydrogen chloride, Cl: -0.948 | -0.978
CC(=O)CCCOO + hydrogen cyanide, C#N → CC(O)(C#N)CCCOO: -0.352 | 0.121
CC(=O)OCCOO + methane, C → ethyl acetate, CCOC(C)=O + methyl hydroperoxide, COO: 0.359 | 0.186
CC(=O)OCCOO + dimethyl sulfide, CSC → CC(=O)OCCO + dimethyl sulfoxide, CS(C)=O: -1.830 | -1.860